Geometry (computed, gas phase, Å, at the energy minimum)

33
C14H15F3O
H 1.99 -1.86 -0.69
C 0.30 1.70 -1.66
H -3.10 0.83 -3.42
C -0.45 -1.10 0.07
C 3.30 -0.11 -0.36
C 0.91 0.72 -0.98
F -1.79 -3.04 3.46
C 2.68 -1.20 -1.18
H 0.98 1.57 1.59
H -0.56 -1.55 -0.91
H -1.54 0.17 -2.88
H 2.63 0.71 -2.29
C -1.05 -1.69 1.18
H -0.95 3.36 -1.17
C -0.18 0.06 2.58
C -0.91 -1.11 2.43
O -1.95 2.16 -2.42
H -2.84 0.43 -1.70
F -0.87 -1.56 4.74
C -1.04 2.28 -1.34
C -2.37 0.83 -2.61
H 3.01 -0.05 0.68
C 0.28 0.08 0.21
H -1.47 1.83 -0.44
F -2.78 -1.17 3.85
C 0.41 0.65 1.47
H 0.80 2.12 -2.53
C 2.25 0.24 -1.39
H -0.08 0.51 3.56
C -1.59 -1.72 3.62
H 4.32 0.18 -0.56
H 3.28 -1.65 -1.96
H -1.62 -2.61 1.06

Structure: COC/C=C(\c1ccc(C(F)(F)F)cc1)C1CC1

32
C13H17NO
C -0.13 3.11 -0.19
C 0.45 0.66 -0.78
C 3.01 -0.08 1.91
H -4.28 -2.74 1.35
H -0.99 3.77 -0.25
H 2.48 1.06 -1.06
H 0.16 -1.93 -1.55
C -1.66 -2.49 -0.58
H 0.75 3.90 -2.08
H 1.60 -1.52 0.35
C -0.63 -0.29 -0.43
H -1.64 -3.50 -0.98
C -2.72 -2.08 0.23
H -3.53 -3.93 0.47
C 0.91 3.19 -1.27
H -1.76 1.13 0.73
H 2.32 -0.75 2.43
C -0.01 2.01 -1.21
N -3.77 -2.95 0.51
O 3.44 -0.64 0.69
C -1.72 0.11 0.36
C 2.35 -0.93 -0.17
H 2.51 0.88 1.75
H -3.56 -0.43 1.31
H 0.21 2.89 0.81
C -2.74 -0.77 0.69
C -0.64 -1.60 -0.90
H -0.80 1.99 -1.95
C 1.75 0.33 -0.72
H 3.90 0.08 2.52
H 2.77 -1.54 -0.97
H 1.94 3.06 -0.98

Structure: COC/C=C(\c1ccc(N)cc1)C1CC1

29
C12H15NO
H 1.64 3.41 -1.92
H -1.50 -0.88 -1.46
H 0.00 1.25 2.41
C -3.27 -0.34 0.30
C 1.12 1.66 -0.80
H -2.62 0.09 1.07
H 1.31 0.03 -4.22
C -0.51 -1.36 0.40
H -4.28 -0.43 0.69
C -1.55 -1.62 -0.65
H 2.45 -0.23 1.27
H -0.66 -1.93 1.31
H 1.85 -0.96 3.54
C 1.40 -0.22 1.51
C 1.24 0.48 -3.23
H 1.74 1.48 2.92
C 0.51 -0.49 0.34
H 0.11 -1.14 3.07
C 0.99 0.82 2.53
H 0.74 -1.36 -2.25
C 0.83 0.29 -0.87
C 0.91 -0.30 -2.13
H -1.42 -2.61 -1.09
N 1.50 1.79 -3.17
C 1.43 2.35 -1.96
O -2.85 -1.63 -0.09
H -3.27 0.34 -0.56
H 1.09 2.18 0.15
C 1.04 -0.64 2.91

Structure: COC/C=C(\c1ccncc1)C1CC1

31
C14H15NO
H 2.20 -3.20 0.71
H 2.46 0.76 2.73
O -3.18 3.01 -0.42
H -4.36 4.10 -1.62
H -0.12 -2.30 -1.12
C -2.26 2.02 -0.30
H -2.00 1.53 -2.39
H 0.98 -4.28 0.03
C -1.84 1.73 1.00
H -0.58 0.53 2.23
C -1.72 1.31 -1.37
C -0.78 0.31 -1.13
C -0.90 0.74 1.22
H 1.27 -1.39 2.49
N 3.03 -3.72 -2.28
C 0.61 -2.20 -0.33
C -0.36 -0.00 0.16
C 1.56 -0.91 1.57
H -4.09 2.45 -2.20
C 0.61 -1.09 0.42
H -0.34 -0.21 -1.97
C 2.38 -3.57 -1.33
H 3.71 -1.31 2.03
C -3.62 3.32 -1.73
C 2.30 0.39 1.73
H 2.13 1.14 0.97
H -2.80 3.67 -2.35
H 3.37 -0.91 0.28
H -2.26 2.29 1.82
C 1.55 -3.36 -0.14
C 3.05 -0.85 1.31

Structure: COc1ccc(/C(=C/CC#N)C2CC2)cc1

31
C14H15NO
C 2.70 0.82 -0.78
N 4.10 -1.39 -0.57
H -0.08 -0.80 4.82
C -1.16 -0.89 4.67
C 3.50 -0.41 -0.66
H 2.31 1.06 0.20
H -1.00 0.43 -4.73
O -1.64 0.13 3.80
C 1.60 0.68 -1.79
C 0.30 0.52 -1.48
C -1.12 0.16 2.55
H -1.38 -1.88 4.27
C -1.16 1.27 0.41
C -1.62 1.16 1.71
H 1.04 -1.30 0.39
H -1.55 1.13 -2.43
C -0.45 -0.03 -3.93
H -1.55 2.05 -0.22
H -2.37 1.84 2.10
H -0.64 -1.79 -2.60
H 1.89 0.73 -2.83
H -2.24 -1.12 -3.17
C -0.18 0.40 -0.09
C -0.16 -0.73 2.07
C -0.75 0.42 -2.53
H 3.38 1.63 -1.07
C 0.30 -0.60 0.76
H -1.67 -0.75 5.61
H 0.23 -1.52 2.69
H 0.57 -0.29 -4.18
C -1.18 -0.95 -3.00

Structure: COc1ccc(/C(=C\CC#N)C2CC2)cc1

27
C12H13ClO
H 1.43 2.81 -0.22
Cl 3.75 2.47 -0.59
O -3.77 -0.55 0.09
H 4.66 -1.06 -0.12
C 2.54 -1.74 -0.21
C -4.56 0.12 1.04
C 3.66 -0.83 0.21
C -2.46 -0.20 0.01
C -0.35 -0.59 -1.09
H 0.23 -1.12 -1.83
C -1.69 -0.87 -0.94
H 1.72 -1.88 0.49
H -5.56 -0.29 0.95
H -0.03 1.76 1.32
H 2.77 -2.60 -0.82
H 3.59 -0.37 1.18
C -0.50 1.04 0.66
C 2.10 1.98 -0.40
C -1.85 0.76 0.82
H 3.05 -0.34 -1.85
C 0.27 0.39 -0.30
H -2.18 -1.62 -1.55
C 1.70 0.71 -0.49
C 2.67 -0.38 -0.84
H -4.19 -0.06 2.06
H -4.59 1.19 0.85
H -2.41 1.28 1.58

Structure: COc1ccc(/C(=C/Cl)C2CC2)cc1